**Acidities, calculated (isolated molecules, 298.15 K, machine-learned potential, ±2 kJ/mol)**

**CC(=O)c1ccc2cccc(S(C)(=O)=O)c2c1**

| ion formed | atom | deprotonation enthalpy (kJ/mol) |
| --- | --- | --- |
| [CH2-]C(=O)c1ccc2cccc(S(C)(=O)=O)c2c1 | C | 1484 |
| [CH2-]S(=O)(=O)c1cccc2ccc(C(C)=O)cc12 | C | 1488 |

**COc1cccc(C(=O)COC(C)=O)c1**

| ion formed | atom | deprotonation enthalpy (kJ/mol) |
| --- | --- | --- |
| COc1cccc(C(=O)[CH-]OC(C)=O)c1 | C | 1472 |
| [CH2-]C(=O)OCC(=O)c1cccc(OC)c1 | C | 1495 |

**C#CC1CCN(C(=O)OC)C1**

| ion formed | atom | deprotonation enthalpy (kJ/mol) |
| --- | --- | --- |
| [C-]#CC1CCN(C(=O)OC)C1 | C | 1559 |

**C=Cc1nc(C)cc(OC(C)=O)n1**

| ion formed | atom | deprotonation enthalpy (kJ/mol) |
| --- | --- | --- |
| C=Cc1nc(C)cc(OC([CH2-])=O)n1 | C | 1477 |